Calculated bond dissociation enthalpy by substituent (isolated molecules, 298.15 K, machine-learned potential, ±0.5 kcal/mol):

substituent	molecule	product	bond dissociation enthalpy (kcal/mol)
H	N#CCCN	N#CCC[NH] + [H]	100.5
methyl	CC(N)CC#N	CC([NH])CC#N + [H]	101.4
methoxymethyl	COCC(N)CC#N	COCC([NH])CC#N + [H]	101.5
fluoromethyl	N#CCC(N)CF	N#CCC([NH])CF + [H]	101.8
2-furyl	N#CCC(N)c1ccco1	N#CCC([NH])c1ccco1 + [H]	102.1
2-thienyl	N#CCC(N)c1cccs1	N#CCC([NH])c1cccs1 + [H]	102.4
hydroxymethyl	N#CCC(N)CO	N#CCC([NH])CO + [H]	103.2
cyano	N#CCC(N)C#N	N#CCC([NH])C#N + [H]	104.0

substituent	molecule	product	bond dissociation enthalpy (kcal/mol)
tert-butyl	CC(C)(C)c1ccc(N)s1	CC(C)(C)c1[c]cc(N)s1 + [H]	114.2
ethyl	CCc1ccc(N)s1	CCc1[c]cc(N)s1 + [H]	114.8
hydroxymethyl	Nc1ccc(CO)s1	Nc1c[c]c(CO)s1 + [H]	114.9
cyclopropyl	Nc1ccc(C2CC2)s1	Nc1c[c]c(C2CC2)s1 + [H]	114.9
vinyl	C=Cc1ccc(N)s1	C=Cc1[c]cc(N)s1 + [H]	115.1
methoxy	COc1ccc(N)s1	COc1[c]cc(N)s1 + [H]	115.9
hydroxy	Nc1ccc(O)s1	Nc1c[c]c(O)s1 + [H]	116.0
carboxy	Nc1ccc(C(=O)O)s1	Nc1c[c]c(C(=O)O)s1 + [H]	116.3
bromo	Nc1ccc(Br)s1	Nc1c[c]c(Br)s1 + [H]	116.3
cyano	N#Cc1ccc(N)s1	N#Cc1[c]cc(N)s1 + [H]	116.6
methylsulfonyl	CS(=O)(=O)c1ccc(N)s1	CS(=O)(=O)c1[c]cc(N)s1 + [H]	116.9
fluoro	Nc1ccc(F)s1	Nc1c[c]c(F)s1 + [H]	117.4

substituent	molecule	product	bond dissociation enthalpy (kcal/mol)
ethyl	CCCc1cccc(OC)c1	CCCc1c[c]cc(OC)c1 + [H]	112.2
tert-butyl	COc1cccc(CC(C)(C)C)c1	COc1c[c]cc(CC(C)(C)C)c1 + [H]	112.2
H	COc1cccc(C)c1	COc1c[c]cc(C)c1 + [H]	112.3
dimethylphosphino	COc1cccc(CP(C)C)c1	COc1c[c]cc(CP(C)C)c1 + [H]	112.3
allyl	C=CCCc1cccc(OC)c1	C=CCCc1c[c]cc(OC)c1 + [H]	112.3
2-hydroxyethyl	COc1cccc(CCCO)c1	COc1c[c]cc(CCCO)c1 + [H]	112.4
propargyl	C#CCCc1cccc(OC)c1	C#CCCc1c[c]cc(OC)c1 + [H]	112.4
2-oxopropyl	COc1cccc(CCC(C)=O)c1	COc1c[c]cc(CCC(C)=O)c1 + [H]	112.4
carboxymethyl	COc1cccc(CCC(=O)O)c1	COc1c[c]cc(CCC(=O)O)c1 + [H]	112.5
4-cyanophenyl	COc1cccc(Cc2ccc(C#N)cc2)c1	COc1c[c]cc(Cc2ccc(C#N)cc2)c1 + [H]	112.6
fluoro	COc1cccc(CF)c1	COc1c[c]cc(CF)c1 + [H]	112.7